Proton affinities, computed (isolated molecules, 298.15 K, ±0.02 eV):

CCc1cccc(CCO)c1:

{"ion_formed": "CCc1cccc(CC[OH2+])c1", "atom": "O", "proton_affinity_ev": 8.503}

C1=CN(c2cccs2)CC1:

{"ion_formed": "C1=C[NH+](c2cccs2)CC1", "atom": "N", "proton_affinity_ev": 9.378}

NCCc1cccc(C(F)(F)F)c1:

{"ion_formed": "[NH3+]CCc1cccc(C(F)(F)F)c1", "atom": "N", "proton_affinity_ev": 9.485}

CS(=O)CC(CC=O)B(O)O:

{"ion_formed": "CS(=[OH+])CC(CC=O)B(O)O", "atom": "O", "proton_affinity_ev": 9.626}

CCCOC(=S)CC(F)(F)F:

{"ion_formed": "CCCOC(=[SH+])CC(F)(F)F", "atom": "S", "proton_affinity_ev": 8.627}
{"ion_formed": "CCC[OH+]C(=S)CC(F)(F)F", "atom": "O", "proton_affinity_ev": 7.677}

O=C(CCC(=O)C1CO1)c1ccncc1:

{"ion_formed": "O=C(CCC(=O)C1CO1)c1cc[nH+]cc1", "atom": "N", "proton_affinity_ev": 9.675}
{"ion_formed": "O=C(CCC(=[OH+])c1ccncc1)C1CO1", "atom": "O", "proton_affinity_ev": 9.022}
{"ion_formed": "O=C(CCC(=O)C1C[OH+]1)c1ccncc1", "atom": "O", "proton_affinity_ev": 8.593}